Electron affinities of radicals, calculated (gas phase, 298.15 K, ±0.02 eV)

radical: anion; electron affinity (eV)
C=Cc1ccc2c(c1C(F)(F)F)N=C(C(=O)OC1CCCN1)[N]2: C=Cc1ccc2[n-]c(C(=O)OC3CCCN3)nc2c1C(F)(F)F; 3.869
[NH]C(=O)COC(=O)CF: [NH-]C(=O)COC(=O)CF; 3.402
NC(=O)[CH]OC(=O)CF: NC(=O)[CH-]OC(=O)CF; 1.963
NC(=O)COC(=O)[CH]F: NC(=O)COC(=O)[CH-]F; 2.282
CO[CH]C(=O)OC(c1ncno1)C(C)C: CO[CH-]C(=O)OC(c1ncno1)C(C)C; 1.778
[O]N=CC1CCCC1S: [O-]N=CC1CCCC1S; 1.756
ON=CC1CCCC1[S]: ON=CC1CCCC1[S-]; 2.398
C=CCC=N[CH]C(N)=O: C=CCC=N[CH-]C(N)=O; 1.717
C=CCC=NCC([NH])=O: C=CCC=NCC([NH-])=O; 3.028
CN(C)C1CC[C](C#N)C1: CN(C)C1CC[C-](C#N)C1; 1.177